Calculated conformers (gas phase, atoms numbered as in the SMILES, hydrogens last, machine-learned potential, ±0.4 kJ/mol)

CC(=O)N[C@H]1CCCC[C@@H](OC(=O)c2ncn[nH]2)C1:

| conformer | shape | relative energy (kJ/mol) |
| --- | --- | --- |
| 1 | C1-C2-N4-C5 -177°; C2-N4-C5-C6 74°; C9-C10-O11-C12 -83°; C10-O11-C12-O13 0°; O11-C12-C14-N15 -1° | 0.0 |
| 2 | C1-C2-N4-C5 -178°; C2-N4-C5-C6 84°; C9-C10-O11-C12 -153°; C10-O11-C12-O13 1°; O11-C12-C14-N15 2° | 2.1 |
| 3 | C1-C2-N4-C5 179°; C2-N4-C5-C6 165°; C9-C10-O11-C12 -80°; C10-O11-C12-O13 1°; O11-C12-C14-N15 -178° | 5.1 |
| 4 | C1-C2-N4-C5 -180°; C2-N4-C5-C6 78°; C9-C10-O11-C12 -158°; C10-O11-C12-O13 0°; O11-C12-C14-N15 177° | 5.8 |
| 5 | C1-C2-N4-C5 -177°; C2-N4-C5-C6 -63°; C9-C10-O11-C12 -80°; C10-O11-C12-O13 -1°; O11-C12-C14-N15 -1° | 6.5 |

CC(=O)N[C@H]1CCCC[C@H]([N+](=O)[O-])C1:

| conformer | shape | relative energy (kJ/mol) |
| --- | --- | --- |
| 1 | C1-C2-N4-C5 -178°; C2-N4-C5-C6 157°; C9-C10-N11-O12 -70° | 0.0 |
| 2 | C1-C2-N4-C5 -178°; C2-N4-C5-C6 75°; C9-C10-N11-O12 -48° | 1.6 |
| 3 | C1-C2-N4-C5 -179°; C2-N4-C5-C6 155°; C9-C10-N11-O12 -61° | 5.1 |
| 4 | C1-C2-N4-C5 175°; C2-N4-C5-C6 76°; C9-C10-N11-O12 -44° | 5.6 |
| 5 | C1-C2-N4-C5 -178°; C2-N4-C5-C6 -60°; C9-C10-N11-O12 -57° | 7.0 |

CC(=O)N[C@H]1CCCC[C@H]1C(=O)Cc1ccccc1:

| conformer | shape | relative energy (kJ/mol) |
| --- | --- | --- |
| 1 | C1-C2-N4-C5 171°; C2-N4-C5-C6 160°; C9-C10-C11-O12 96°; C10-C11-C13-C14 -89°; C11-C13-C14-C15 97°; N4 on C5 equatorial; C11 on C10 axial | 0.0 |
| 2 | C1-C2-N4-C5 169°; C2-N4-C5-C6 82°; C9-C10-C11-O12 11°; C10-C11-C13-C14 -111°; C11-C13-C14-C15 -68°; N4 on C5 axial; C11 on C10 equatorial | 3.2 |
| 3 | C1-C2-N4-C5 169°; C2-N4-C5-C6 148°; C9-C10-C11-O12 27°; C10-C11-C13-C14 68°; C11-C13-C14-C15 64°; N4 on C5 axial; C11 on C10 equatorial | 5.0 |
| 4 | C1-C2-N4-C5 173°; C2-N4-C5-C6 79°; C9-C10-C11-O12 45°; C10-C11-C13-C14 -62°; C11-C13-C14-C15 107°; N4 on C5 axial; C11 on C10 equatorial; hydrogen bond N4-H···O12 2.20 Å | 5.2 |
| 5 | C1-C2-N4-C5 179°; C2-N4-C5-C6 84°; C9-C10-C11-O12 13°; C10-C11-C13-C14 170°; C11-C13-C14-C15 91°; N4 on C5 axial; C11 on C10 equatorial | 14.7 |

CC(=O)N[C@H]1CCCC[C@H]1N(C)c1ccccc1P(C)C:

| conformer | shape | relative energy (kJ/mol) |
| --- | --- | --- |
| 1 | C1-C2-N4-C5 173°; C2-N4-C5-C6 74°; C9-C10-N11-C12 -65°; C10-N11-C13-C14 52°; C17-C18-P19-C20 104°; N4 on C5 axial; N11 on C10 equatorial | 0.0 |
| 2 | C1-C2-N4-C5 -174°; C2-N4-C5-C6 124°; C9-C10-N11-C12 66°; C10-N11-C13-C14 -96°; C17-C18-P19-C20 -6°; N4 on C5 axial; N11 on C10 equatorial | 7.6 |
| 3 | C1-C2-N4-C5 177°; C2-N4-C5-C6 156°; C9-C10-N11-C12 -44°; C10-N11-C13-C14 -118°; C17-C18-P19-C20 50°; N4 on C5 equatorial; N11 on C10 axial | 18.0 |
| 4 | C1-C2-N4-C5 168°; C2-N4-C5-C6 79°; C9-C10-N11-C12 -54°; C10-N11-C13-C14 -120°; C17-C18-P19-C20 -35°; N4 on C5 axial; N11 on C10 equatorial | 18.2 |
| 5 | C1-C2-N4-C5 171°; C2-N4-C5-C6 81°; C9-C10-N11-C12 -72°; C10-N11-C13-C14 -55°; C17-C18-P19-C20 88°; N4 on C5 axial; N11 on C10 equatorial | 23.6 |